# Tautomers (calculated, isolated molecules, 298.15 K, ±0.6 kcal/mol)

| tautomer A | tautomer B | ΔH (A to B) (kcal/mol) | ΔG (A to B) (kcal/mol) |
| --- | --- | --- | --- |
| C=C(O)N=C(N)C(O)NCOC(=C)O | CC(=O)NC(N)C(=O)NCOC(C)=O | -64.4 | -65.9 |
| CC(=O)NC(N)=C(O)NCOC(C)=O | CC(=O)NC(N)C(=O)NCOC(C)=O | -26.2 | -26.2 |
| CC(=O)NC(=N)C(O)NCOC(C)=O | CC(=O)NC(N)C(=O)NCOC(C)=O | -16.9 | -17.5 |
| C=C(O)NC(N)C(=O)NCOC(=C)O | CC(=O)NC(N)C(=O)NCOC(C)=O | -53.5 | -54.8 |